**Bond lengths and angles, computed (isolated molecules, atoms numbered as in the SMILES, hydrogens last)**

CSCSC(=O)Cc1ccc(C)cc1:

bond: length (Å)
C1-S2: 1.800
S2-C3: 1.797
C3-S4: 1.806
S4-C5: 1.776
C5=O6: 1.206
C5-C7: 1.516
C7-C8: 1.509
C8:C9: 1.395
C9:C10: 1.388
C10:C11: 1.396
C11-C12: 1.503
C11:C13: 1.393
C13:C14: 1.392
C14:C8: 1.391
C1-H15: 1.087
C1-H16: 1.087
C1-H17: 1.089
C3-H18: 1.087
C3-H19: 1.089
C7-H20: 1.090
C7-H21: 1.089
C9-H22: 1.082
C10-H23: 1.083
C12-H24: 1.090
C12-H25: 1.089
C12-H26: 1.088
C13-H27: 1.082
C14-H28: 1.082

angle: value (degrees)
C1-S2-C3: 99.9
S2-C3-S4: 114.3
C3-S4-C5: 99.7
S4-C5-O6: 124.2
S4-C5-C7: 112.4
O6-C5-C7: 123.3
C5-C7-C8: 107.9
C7-C8-C9: 120.2
C7-C8-C14: 120.9
C9-C8-C14: 118.7
C8-C9-C10: 120.5
C9-C10-C11: 121.1
C10-C11-C12: 120.6
C10-C11-C13: 118.1

C=C[C@H]1CCC[C@H](C=O)C1:

bond: length (Å)
C1=C2: 1.332
C2-C3: 1.496
C3-C4: 1.531
C4-C5: 1.524
C5-C6: 1.525
C6-C7: 1.533
C7-C8: 1.509
C8=O9: 1.207
C7-C10: 1.524
C10-C3: 1.533
C1-H11: 1.082
C1-H12: 1.080
C2-H13: 1.087
C3-H14: 1.093
C4-H15: 1.096
C4-H16: 1.091
C5-H17: 1.095
C5-H18: 1.091
C6-H19: 1.093
C6-H20: 1.092
C7-H21: 1.097
C8-H22: 1.108
C10-H23: 1.094
C10-H24: 1.090

angle: value (degrees)
C1-C2-C3: 124.8
C2-C3-C4: 110.9
C2-C3-C10: 110.2
C4-C3-C10: 110.3
C3-C4-C5: 111.5
C4-C5-C6: 110.9
C5-C6-C7: 111.2
C6-C7-C8: 109.6
C6-C7-C10: 112.1
C8-C7-C10: 112.9
C7-C8-O9: 125.5
C7-C10-C3: 112.8

O=C(OB(O)O)c1cc(CF)c2nnncc2c1:

bond: length (Å)
O1=C2: 1.209
C2-O3: 1.339
O3-B4: 1.422
B4-O5: 1.340
B4-O6: 1.351
C2-C7: 1.490
C7:C8: 1.418
C8:C9: 1.372
C9-C10: 1.500
C10-F11: 1.382
C9:C12: 1.416
C12:N13: 1.369
N13:N14: 1.286
N14:N15: 1.369
N15:C16: 1.309
C16:C17: 1.410
C17:C18: 1.408
C18:C7: 1.374
C17:C12: 1.398
O5-H19: 0.966
O6-H20: 0.957
C8-H21: 1.078
C10-H22: 1.088
C10-H23: 1.089
C16-H24: 1.084
C18-H25: 1.081

angle: value (degrees)
O1-C2-O3: 124.4
O1-C2-C7: 122.6
O3-C2-C7: 113.0
C2-O3-B4: 123.4
O3-B4-O5: 123.6
O3-B4-O6: 116.1
O5-B4-O6: 120.3
C2-C7-C8: 121.2
C2-C7-C18: 117.7
C8-C7-C18: 121.2
C7-C8-C9: 120.9
C8-C9-C10: 122.4
C8-C9-C12: 118.3
C10-C9-C12: 119.3